Geometry, calculated (isolated molecules, Å, at the energy minimum):

N#Cc1cccc(S(=O)(=O)NCC(F)(F)F)c1, C9H7F3N2O2S

Rotational constants (GHz): 0.524, 0.343, 0.270

24
N#Cc1cccc(S(=O)(=O)NCC(F)(F)F)c1 C9H7F3N2O2S
N 2.258 -1.870 3.725
C 1.427 -1.327 3.129
C 0.393 -0.660 2.390
C -0.946 -0.905 2.695
C -1.947 -0.254 1.986
C -1.619 0.631 0.968
C -0.279 0.854 0.663
S 0.136 1.942 -0.664
O -0.856 2.962 -0.696
O 1.531 2.209 -0.557
N -0.073 1.110 -2.046
C 0.880 0.172 -2.576
C 0.434 -1.264 -2.415
F -0.772 -1.455 -2.969
F 0.341 -1.626 -1.134
F 1.293 -2.088 -3.015
C 0.736 0.226 1.369
H -1.193 -1.595 3.489
H -2.984 -0.432 2.231
H -2.388 1.159 0.422
H -1.007 1.131 -2.421
H 1.831 0.307 -2.066
H 1.034 0.347 -3.640
H 1.770 0.428 1.132

N#Cc1cccc(S(=O)(=O)NCC(N)=O)c1, C9H9N3O3S

Rotational constants (GHz): 0.650, 0.415, 0.350

25
N#Cc1cccc(S(=O)(=O)NCC(N)=O)c1 C9H9N3O3S
N 1.603 -2.230 -3.414
C 1.025 -1.383 -2.875
C 0.303 -0.351 -2.188
C -0.967 0.024 -2.626
C -1.667 1.014 -1.947
C -1.116 1.617 -0.825
C 0.150 1.229 -0.395
S 0.812 1.913 1.094
O 0.235 3.200 1.279
O 2.221 1.696 1.057
N 0.227 0.982 2.308
C 0.587 -0.424 2.317
C -0.459 -1.275 1.603
N -0.057 -2.519 1.263
O -1.584 -0.856 1.409
C 0.876 0.259 -1.071
H -1.395 -0.458 -3.493
H -2.647 1.309 -2.291
H -1.650 2.385 -0.285
H -0.771 1.122 2.417
H 0.646 -0.767 3.351
H 1.577 -0.539 1.880
H 0.895 -2.814 1.363
H -0.713 -3.131 0.814
H 1.870 -0.006 -0.743

N#Cc1cccc(S(=O)(=O)NCC=O)c1, C9H8N2O3S

Rotational constants (GHz): 0.802, 0.409, 0.389

23
N#Cc1cccc(S(=O)(=O)NCC=O)c1 C9H8N2O3S
N -1.012 4.391 0.544
C -1.144 3.247 0.422
C -1.302 1.830 0.261
C -2.335 1.329 -0.532
C -2.490 -0.043 -0.680
C -1.611 -0.918 -0.055
C -0.578 -0.405 0.725
S 0.598 -1.513 1.444
O 1.290 -0.780 2.451
O -0.063 -2.746 1.701
N 1.687 -1.833 0.265
C 2.455 -0.732 -0.281
C 1.905 -0.227 -1.594
O 0.987 -0.758 -2.168
C -0.416 0.961 0.901
H -3.009 2.016 -1.022
H -3.296 -0.430 -1.286
H -1.722 -1.987 -0.159
H 1.279 -2.430 -0.445
H 2.502 0.081 0.444
H 3.489 -1.044 -0.453
H 2.417 0.651 -2.020
H 0.371 1.340 1.538

N#Cc1cccc(S(=O)(=O)NCCN)c1, C9H11N3O2S

Rotational constants (GHz): 0.727, 0.352, 0.316

26
N#Cc1cccc(S(=O)(=O)NCCN)c1 C9H11N3O2S
N 1.273 -3.065 -3.742
C 0.547 -2.564 -2.992
C -0.355 -1.933 -2.072
C -1.605 -1.499 -2.515
C -2.482 -0.894 -1.623
C -2.115 -0.714 -0.296
C -0.863 -1.147 0.134
S -0.380 -0.876 1.817
O -1.575 -0.818 2.590
O 0.671 -1.798 2.094
N 0.269 0.609 1.856
C 1.507 0.879 1.135
C 1.852 2.341 1.339
N 0.747 3.167 0.854
C 0.023 -1.763 -0.739
H -1.883 -1.645 -3.548
H -3.454 -0.568 -1.963
H -2.792 -0.261 0.415
H -0.415 1.350 1.744
H 2.290 0.236 1.530
H 1.401 0.674 0.062
H 2.809 2.550 0.853
H 1.969 2.526 2.406
H 0.823 4.112 1.200
H 0.762 3.222 -0.156
H 0.976 -2.123 -0.381

N#Cc1cccc(S(=O)(=O)NCCl)c1, C8H7ClN2O2S

Rotational constants (GHz): 0.793, 0.391, 0.343

21
N#Cc1cccc(S(=O)(=O)NCCl)c1 C8H7ClN2O2S
N -3.018 2.583 2.564
C -2.347 2.165 1.718
C -1.521 1.645 0.667
C -1.913 1.796 -0.666
C -1.108 1.303 -1.684
C 0.081 0.650 -1.382
C 0.454 0.500 -0.051
S 1.947 -0.353 0.347
O 2.706 -0.459 -0.853
O 2.457 0.218 1.546
N 1.526 -1.885 0.755
C 1.127 -2.837 -0.221
Cl -0.621 -2.740 -0.681
C -0.327 0.999 0.982
H -2.839 2.303 -0.892
H -1.406 1.431 -2.714
H 0.722 0.265 -2.161
H 1.120 -1.962 1.676
H 1.269 -3.839 0.166
H 1.702 -2.685 -1.126
H -0.008 0.902 2.010

N#Cc1cccc(S(=O)(=O)NCF)c1, C8H7FN2O2S

Rotational constants (GHz): 1.054, 0.405, 0.363

21
N#Cc1cccc(S(=O)(=O)NCF)c1 C8H7FN2O2S
N -4.178 -1.165 -2.121
C -3.072 -1.096 -1.788
C -1.698 -1.004 -1.382
C -0.683 -1.303 -2.293
C 0.646 -1.224 -1.898
C 0.969 -0.842 -0.602
C -0.052 -0.540 0.293
S 0.349 -0.039 1.937
O -0.803 -0.267 2.741
O 1.632 -0.574 2.245
N 0.539 1.590 1.901
C 1.709 2.190 1.371
F 1.695 2.224 -0.020
C -1.388 -0.623 -0.077
H -0.942 -1.601 -3.298
H 1.430 -1.463 -2.600
H 1.998 -0.785 -0.279
H -0.327 2.102 1.835
H 1.769 3.218 1.715
H 2.575 1.614 1.680
H -2.168 -0.413 0.640